Enthalpies of isomers, calculated (isolated molecules, 298.15 K)

**C16H25F2N2O3P (±1.4 kJ/mol)**

isomer,enthalpy above the lowest of these (kJ/mol)
CC(=O)C(F)(F)[C@@H]1CC[C@H](CNc2ccc(NOP(C)C)o2)CC1,19
CC(=O)C(F)(F)[C@@H]1CC[C@@H](CNc2ccc(NOP(C)C)o2)CC1,0

**C9H16O4 (±2 kJ/mol)**

isomer,enthalpy above the lowest of these (kJ/mol)
COC(CC(C)=O)(C[C@H]1CO1)OC,311
CC(=O)OCC(=O)OCC(C)(C)C,48
COC(=O)CC(=O)OCC(C)(C)C,59
CC(=O)COC(=O)[C@H](O)C(C)(C)C,95
CC(C)(C)CC(=O)C[C@H](O)C(=O)O,47
CC(C)CC(=O)O[C@H](C)CC(=O)O,1
CC(=O)O[C@H](CC(=O)O)C(C)(C)C,0
CC(=O)[C@H](O)C(=O)OCC(C)(C)C,88

**C16H23N5S (±4 kJ/mol)**

isomer,enthalpy above the lowest of these (kJ/mol)
C#C[C@H]1C[C@H]2SC[C@H](C=C)[C@H]2[C@@]1(N)CNc1n[nH]nc1CC,193
CN(C)c1cccc(N[C@]2(N(C)C)NCCc3ncsc32)c1,0
C/C(=C/n1cncn1)[C@]1(N(C)C)CS[C@@]2(C#N)CCCC[C@@H]21,71